**Conformers (calculated, gas phase, atoms numbered as in the SMILES, hydrogens last, machine-learned potential, ±0.1 kcal/mol)**

**CC#C[C@H](C=O)CCC(=O)O**

| conformer | shape | relative energy (kcal/mol) |
| --- | --- | --- |
| 1 | C3-C4-C5-O6 -130°; C3-C4-C7-C8 -57°; C4-C7-C8-C9 -67°; C7-C8-C9-O10 -2°; C8-C9-O11-H21 180° | 0.00 |
| 2 | C3-C4-C5-O6 146°; C3-C4-C7-C8 -173°; C4-C7-C8-C9 71°; C7-C8-C9-O10 3°; C8-C9-O11-H21 180° | 1.22 |
| 3 | C3-C4-C5-O6 134°; C3-C4-C7-C8 -179°; C4-C7-C8-C9 -82°; C7-C8-C9-O10 -14°; C8-C9-O11-H21 180° | 1.34 |
| 4 | C3-C4-C5-O6 134°; C3-C4-C7-C8 -61°; C4-C7-C8-C9 177°; C7-C8-C9-O10 -8°; C8-C9-O11-H21 179° | 1.35 |
| 5 | C3-C4-C5-O6 -4°; C3-C4-C7-C8 -62°; C4-C7-C8-C9 -69°; C7-C8-C9-O10 -5°; C8-C9-O11-H21 179° | 1.43 |

**Cc1ccc(C[C@H]2CCNCO2)c(C(N)=O)c1**

| conformer | shape | relative energy (kcal/mol) |
| --- | --- | --- |
| 1 | C4-C5-C6-C7 -92°; C5-C6-C7-C8 62°; C5-C13-C14-N15 139°; C13-C14-N15-H33 -19°; C6 on C7 equatorial | 0.00 |
| 2 | C4-C5-C6-C7 -85°; C5-C6-C7-C8 -60°; C5-C13-C14-N15 -141°; C13-C14-N15-H33 175°; C6 on C7 equatorial | 0.31 |
| 3 | C4-C5-C6-C7 81°; C5-C6-C7-C8 68°; C5-C13-C14-N15 139°; C13-C14-N15-H33 -174°; C6 on C7 equatorial | 1.02 |
| 4 | C4-C5-C6-C7 -4°; C5-C6-C7-C8 173°; C5-C13-C14-N15 -139°; C13-C14-N15-H33 174°; C6 on C7 equatorial | 1.56 |
| 5 | C4-C5-C6-C7 -96°; C5-C6-C7-C8 174°; C5-C13-C14-N15 -140°; C13-C14-N15-H33 173° | 2.01 |

**F[C@H](Cc1ccco1)c1ccccc1**

| conformer | shape | relative energy (kcal/mol) |
| --- | --- | --- |
| 1 | F1-C2-C3-C4 177°; C2-C3-C4-C5 114°; F1-C2-C9-C10 -153° | 0.00 |
| 2 | F1-C2-C3-C4 175°; C2-C3-C4-C5 109°; F1-C2-C9-C10 -154° | 0.03 |
| 3 | F1-C2-C3-C4 63°; C2-C3-C4-C5 -109°; F1-C2-C9-C10 -148° | 0.90 |
| 4 | F1-C2-C3-C4 -68°; C2-C3-C4-C5 81°; F1-C2-C9-C10 -153° | 0.91 |
| 5 | F1-C2-C3-C4 -63°; C2-C3-C4-C5 -81°; F1-C2-C9-C10 -162° | 1.57 |

**Cc1nnc2c(n1)C[C@]([Si](C)(C)C)([Si](C)(C)CS)C2**

| conformer | shape | relative energy (kcal/mol) |
| --- | --- | --- |
| 1 | C8-C9-Si10-C11 65°; C8-C9-Si14-C15 -155°; C9-Si14-C17-S18 -51°; Si14-C17-S18-H42 -175° | 0.00 |
| 2 | C8-C9-Si10-C11 63°; C8-C9-Si14-C15 75°; C9-Si14-C17-S18 -177°; Si14-C17-S18-H42 57° | 0.38 |
| 3 | C8-C9-Si10-C11 72°; C8-C9-Si14-C15 -45°; C9-Si14-C17-S18 -154°; Si14-C17-S18-H42 -169° | 0.50 |
| 4 | C8-C9-Si10-C11 52°; C8-C9-Si14-C15 53°; C9-Si14-C17-S18 169°; Si14-C17-S18-H42 -55° | 0.53 |
| 5 | C8-C9-Si10-C11 -57°; C8-C9-Si14-C15 -47°; C9-Si14-C17-S18 98°; Si14-C17-S18-H42 -175° | 0.57 |